Conformers (computed, gas phase, atoms numbered as in the SMILES, hydrogens last, ±0.4 kJ/mol):

CC(=O)OC/C=N\CN:

conformer: shape, energy above the lowest (kJ/mol)
1: C1-C2-O4-C5 -179°; C2-O4-C5-C6 77°; O4-C5-C6-N7 -136°; C6-N7-C8-N9 99°; N7-C8-N9-H18 58°, 0.0
2: C1-C2-O4-C5 179°; C2-O4-C5-C6 178°; O4-C5-C6-N7 176°; C6-N7-C8-N9 180°; N7-C8-N9-H18 58°, 0.2
3: C1-C2-O4-C5 -180°; C2-O4-C5-C6 69°; O4-C5-C6-N7 56°; C6-N7-C8-N9 150°; N7-C8-N9-H18 55°, 3.5
4: C1-C2-O4-C5 -178°; C2-O4-C5-C6 173°; O4-C5-C6-N7 -59°; C6-N7-C8-N9 101°; N7-C8-N9-H18 58°, 6.0

19
CC(=O)OC/C=N\CN conformer 1, 0.0 kJ/mol
C 2.4401 1.8774 0.9452
C 1.4086 1.0049 0.2994
O 1.4978 -0.1853 0.1340
O 0.3398 1.7270 -0.0920
C -0.7130 0.9579 -0.6971
C -1.4853 0.2421 0.3859
N -1.8999 -0.9558 0.4246
C -1.6070 -1.8638 -0.6896
N -0.4801 -2.7205 -0.4050
H 2.0019 2.3883 1.7996
H 2.7694 2.6368 0.2392
H 3.2798 1.2695 1.2607
H -1.3437 1.6965 -1.1869
H -0.2893 0.2854 -1.4349
H -1.6807 0.8653 1.2588
H -2.4917 -2.4799 -0.8315
H -1.4171 -1.3399 -1.6275
H -0.6652 -3.2569 0.4326
H 0.3354 -2.1490 -0.2155

19
CC(=O)OC/C=N\CN conformer 2, 0.2 kJ/mol
C 2.4193 2.7650 1.1812
C 1.5455 1.5549 1.3069
O 1.3973 0.8890 2.2973
O 0.9279 1.2815 0.1382
C 0.0940 0.1219 0.1618
C -0.5489 0.0121 -1.1896
N -1.3102 -0.9289 -1.5722
C -1.5851 -2.0078 -0.6216
N -2.4627 -3.0256 -1.1395
H 3.2299 2.5520 0.4871
H 2.8231 3.0194 2.1540
H 1.8472 3.5962 0.7766
H -0.6534 0.2182 0.9515
H 0.6937 -0.7597 0.3945
H -0.3365 0.8208 -1.8844
H -0.6454 -2.4844 -0.3303
H -2.0359 -1.5936 0.2840
H -2.0594 -3.4235 -1.9775
H -3.3405 -2.6078 -1.4182

19
CC(=O)OC/C=N\CN conformer 3, 3.5 kJ/mol
C 1.8612 -0.8588 2.1438
C 1.2183 0.3372 1.5120
O 1.7677 1.3702 1.2313
O -0.0931 0.1174 1.2792
C -0.7700 1.2242 0.6642
C -0.3299 1.4527 -0.7649
N -0.3534 0.6046 -1.7097
C -0.8488 -0.7477 -1.4596
N -1.4629 -1.3361 -2.6262
H 1.3308 -1.1257 3.0549
H 2.8987 -0.6350 2.3620
H 1.7972 -1.7064 1.4641
H -0.5960 2.1230 1.2505
H -1.8245 0.9592 0.7078
H 0.0412 2.4467 -0.9967
H 0.0039 -1.3613 -1.1681
H -1.5696 -0.7826 -0.6395
H -0.8108 -1.3019 -3.3989
H -2.2600 -0.7799 -2.9062

19
CC(=O)OC/C=N\CN conformer 4, 6.0 kJ/mol
C 0.6206 -1.5929 -2.1628
C 1.2193 -1.2557 -0.8321
O 2.3802 -1.3449 -0.5337
O 0.2723 -0.8116 0.0250
C 0.7745 -0.4191 1.3133
C -0.3651 0.2045 2.0844
N -1.0511 1.2217 1.7541
C -0.7642 1.8881 0.4801
N -1.7052 1.5185 -0.5544
H -0.1545 -2.3461 -2.0392
H 1.3983 -1.9608 -2.8216
H 0.1578 -0.7040 -2.5879
H 1.6043 0.2744 1.1796
H 1.1549 -1.2963 1.8317
H -0.6227 -0.2772 3.0245
H -0.8510 2.9571 0.6602
H 0.2441 1.6850 0.1165
H -2.6442 1.7433 -0.2525
H -1.6685 0.5157 -0.6850

CC(=O)OC/C=N/CS(C)(=O)=O:

1: C1-C2-O4-C5 -175°; C2-O4-C5-C6 76°; O4-C5-C6-N7 -129°; C6-N7-C8-S9 -82°; N7-C8-S9-C10 -51°, 0.0
2: C1-C2-O4-C5 -179°; C2-O4-C5-C6 79°; O4-C5-C6-N7 125°; C6-N7-C8-S9 100°; N7-C8-S9-C10 58°, 3.1
3: C1-C2-O4-C5 -179°; C2-O4-C5-C6 -69°; O4-C5-C6-N7 161°; C6-N7-C8-S9 -104°; N7-C8-S9-C10 -60°, 3.8
4: C1-C2-O4-C5 -179°; C2-O4-C5-C6 -80°; O4-C5-C6-N7 -124°; C6-N7-C8-S9 110°; N7-C8-S9-C10 59°, 4.3
5: C1-C2-O4-C5 179°; C2-O4-C5-C6 173°; O4-C5-C6-N7 136°; C6-N7-C8-S9 104°; N7-C8-S9-C10 58°, 5.7

CC(=O)OC/C=N/Cc1ccccc1:

1: C1-C2-O4-C5 -170°; C2-O4-C5-C6 74°; O4-C5-C6-N7 0°; C6-N7-C8-C9 119°; N7-C8-C9-C10 155°, 0.0
2: C1-C2-O4-C5 179°; C2-O4-C5-C6 81°; O4-C5-C6-N7 130°; C6-N7-C8-C9 126°; N7-C8-C9-C10 50°, 4.2
3: C1-C2-O4-C5 177°; C2-O4-C5-C6 80°; O4-C5-C6-N7 127°; C6-N7-C8-C9 -120°; N7-C8-C9-C10 127°, 4.4
4: C1-C2-O4-C5 -179°; C2-O4-C5-C6 81°; O4-C5-C6-N7 123°; C6-N7-C8-C9 119°; N7-C8-C9-C10 -131°, 4.4
5: C1-C2-O4-C5 178°; C2-O4-C5-C6 81°; O4-C5-C6-N7 124°; C6-N7-C8-C9 119°; N7-C8-C9-C10 155°, 5.1

CC(=O)OC/N=C\CC(C)C:

1: C1-C2-O4-C5 174°; C2-O4-C5-N6 -77°; O4-C5-N6-C7 152°; N6-C7-C8-C9 -88°; C7-C8-C9-C10 178°, 0.0
2: C1-C2-O4-C5 175°; C2-O4-C5-N6 -80°; O4-C5-N6-C7 176°; N6-C7-C8-C9 112°; C7-C8-C9-C10 172°, 0.7
3: C1-C2-O4-C5 -174°; C2-O4-C5-N6 77°; O4-C5-N6-C7 -170°; N6-C7-C8-C9 107°; C7-C8-C9-C10 -68°, 1.8
4: C1-C2-O4-C5 180°; C2-O4-C5-N6 179°; O4-C5-N6-C7 -180°; N6-C7-C8-C9 114°; C7-C8-C9-C10 172°, 2.5

CC(=O)OC/N=C/CC(F)(F)F:

1: C1-C2-O4-C5 -180°; C2-O4-C5-N6 -178°; O4-C5-N6-C7 0°; N6-C7-C8-C9 127°; C7-C8-C9-F10 -60°, 0.0
2: C1-C2-O4-C5 -178°; C2-O4-C5-N6 -178°; O4-C5-N6-C7 2°; N6-C7-C8-C9 127°; C7-C8-C9-F10 -61°, 0.1
3: C1-C2-O4-C5 176°; C2-O4-C5-N6 -78°; O4-C5-N6-C7 124°; N6-C7-C8-C9 -126°; C7-C8-C9-F10 -59°, 1.1
4: C1-C2-O4-C5 -176°; C2-O4-C5-N6 80°; O4-C5-N6-C7 -119°; N6-C7-C8-C9 -124°; C7-C8-C9-F10 -180°, 2.9
5: C1-C2-O4-C5 -175°; C2-O4-C5-N6 80°; O4-C5-N6-C7 -121°; N6-C7-C8-C9 -127°; C7-C8-C9-F10 -60°, 3.0

CC(=O)OC/N=C\CC(F)(F)F:

1: C1-C2-O4-C5 -176°; C2-O4-C5-N6 79°; O4-C5-N6-C7 -127°; N6-C7-C8-C9 179°; C7-C8-C9-F10 -58°, 0.0
2: C1-C2-O4-C5 176°; C2-O4-C5-N6 -79°; O4-C5-N6-C7 127°; N6-C7-C8-C9 179°; C7-C8-C9-F10 59°, 0.0
3: C1-C2-O4-C5 176°; C2-O4-C5-N6 -78°; O4-C5-N6-C7 120°; N6-C7-C8-C9 133°; C7-C8-C9-F10 58°, 2.6
4: C1-C2-O4-C5 174°; C2-O4-C5-N6 -78°; O4-C5-N6-C7 171°; N6-C7-C8-C9 131°; C7-C8-C9-F10 -62°, 5.2
5: C1-C2-O4-C5 -180°; C2-O4-C5-N6 -178°; O4-C5-N6-C7 -176°; N6-C7-C8-C9 179°; C7-C8-C9-F10 -179°, 6.5